## Reaction thermochemistry, computed (gas phase, 298.15 K, machine-learned potential, ±3 kJ/mol)

| reaction | type | reaction enthalpy (kJ/mol) | Gibbs energy of reaction (kJ/mol) |
| --- | --- | --- | --- |
| CCC1CCN(Cl)CC1 + chlorine, ClCl -> CC(Cl)C1CCN(Cl)CC1 + hydrogen chloride, Cl | chlorination of a saturated carbon | -131 | -128 |
| CCC1CCN(Cl)CC1 + methane, C -> ethane, CC + CC1CCN(Cl)CC1 | exchange of groups with methane | 15 | 13 |